Bond dissociation enthalpy by substituent (calculated, isolated molecules, 298.15 K, machine-learned potential, ±2 kJ/mol)

{"substituent": "bromo", "molecule": "Clc1ccc(CCCBr)cc1", "product": "[CH2]c1ccc(Cl)cc1 + [CH2]CBr", "bond_dissociation_enthalpy_kj_per_mol": 318.6}
{"substituent": "H", "molecule": "CCCc1ccc(Cl)cc1", "product": "[CH2]C + [CH2]c1ccc(Cl)cc1", "bond_dissociation_enthalpy_kj_per_mol": 320.7}
{"substituent": "methylsulfinyl", "molecule": "CS(=O)CCCc1ccc(Cl)cc1", "product": "[CH2]CS(C)=O + [CH2]c1ccc(Cl)cc1", "bond_dissociation_enthalpy_kj_per_mol": 321.8}
{"substituent": "chloromethyl", "molecule": "ClCCCCc1ccc(Cl)cc1", "product": "[CH2]CCCl + [CH2]c1ccc(Cl)cc1", "bond_dissociation_enthalpy_kj_per_mol": 324.4}
{"substituent": "chloro", "molecule": "ClCCCc1ccc(Cl)cc1", "product": "[CH2]CCl + [CH2]c1ccc(Cl)cc1", "bond_dissociation_enthalpy_kj_per_mol": 325.9}

{"substituent": "bromo", "molecule": "NCSC(=O)CBr", "product": "N[CH]SC(=O)CBr + [H]", "bond_dissociation_enthalpy_kj_per_mol": 381.7}
{"substituent": "ethyl", "molecule": "CCCC(=O)SCN", "product": "CCCC(=O)S[CH]N + [H]", "bond_dissociation_enthalpy_kj_per_mol": 382.1}
{"substituent": "propynyl", "molecule": "CC#CCC(=O)SCN", "product": "CC#CCC(=O)S[CH]N + [H]", "bond_dissociation_enthalpy_kj_per_mol": 383.4}
{"substituent": "4-pyridyl", "molecule": "NCSC(=O)Cc1ccncc1", "product": "N[CH]SC(=O)Cc1ccncc1 + [H]", "bond_dissociation_enthalpy_kj_per_mol": 383.4}
{"substituent": "4-methoxyphenyl", "molecule": "COc1ccc(CC(=O)SCN)cc1", "product": "COc1ccc(CC(=O)S[CH]N)cc1 + [H]", "bond_dissociation_enthalpy_kj_per_mol": 383.5}

{"substituent": "hydroxy", "molecule": "NC(=O)c1c[nH]c2cc(O)ccc12", "product": "NC(=O)C1=C[N]c2cc(O)ccc21 + [H]", "bond_dissociation_enthalpy_kj_per_mol": 376.9}
{"substituent": "vinyl", "molecule": "C=Cc1ccc2c(C(N)=O)c[nH]c2c1", "product": "C=Cc1ccc2c(c1)[N]C=C2C(N)=O + [H]", "bond_dissociation_enthalpy_kj_per_mol": 381.5}
{"substituent": "methyl", "molecule": "Cc1ccc2c(C(N)=O)c[nH]c2c1", "product": "Cc1ccc2c(c1)[N]C=C2C(N)=O + [H]", "bond_dissociation_enthalpy_kj_per_mol": 386.0}
{"substituent": "chloro", "molecule": "NC(=O)c1c[nH]c2cc(Cl)ccc12", "product": "NC(=O)C1=C[N]c2cc(Cl)ccc21 + [H]", "bond_dissociation_enthalpy_kj_per_mol": 387.6}
{"substituent": "carboxy", "molecule": "NC(=O)c1c[nH]c2cc(C(=O)O)ccc12", "product": "NC(=O)C1=C[N]c2cc(C(=O)O)ccc21 + [H]", "bond_dissociation_enthalpy_kj_per_mol": 396.0}